# Bonds broken and formed (computed, gas phase, 298.15 K, bond dissociation enthalpies in kJ/mol, ±1.8 kJ/mol)

CON1CCCC1 + [H][H] → CO + C1CCNC1: ΔH -168.5 kJ/mol
  broken: O-N in CON1CCCC1 216.5, H-H in [H][H] 435.4
  formed: O-H in CO 438.1, N-H in C1CCNC1 382.3